Electron affinities of radicals (computed, isolated molecules, 298.15 K, machine-learned potential, ±2 kJ/mol)

radical                  anion                     electron affinity (kJ/mol)
COC(=O)[N]C(N)=O         COC(=O)[N-]C(N)=O         353.1
COC(=O)NC([NH])=O        COC(=O)NC([NH-])=O        297.7
[NH]c1cc(CO)n[nH]1       [NH-]c1cc(CO)n[nH]1       182.9
Nc1cc(C[O])n[nH]1        Nc1cc(C[O-])n[nH]1        182.4
NC1=CC(CO)=N[N]1         Nc1cc(CO)n[n-]1           241.8
COC(=O)c1coc([NH])n1     COC(=O)c1coc([NH-])n1     227.1
CCc1cc(C[NH])cc(N)n1     CCc1cc(C[NH-])cc(N)n1     113.9
CCc1cc(CN)cc([NH])n1     CCc1cc(CN)cc([NH-])n1     202.6
CSc1cccc(C(=O)[N]CCN)c1  CSc1cccc(C(=O)[N-]CCN)c1  302.9
[C]#CCNC(=O)NCSC         [C-]#CCNC(=O)NCSC         350.0
C#CC[N]C(=O)NCSC         C#CC[N-]C(=O)NCSC         282.3
C#CCNC(=O)[N]CSC         C#CCNC(=O)[N-]CSC         273.7
[CH2]C(=O)C(C)CCO        [CH2-]C(=O)C(C)CCO        231.4
C[C](CCO)C(C)=O          CC(=O)[C-](C)CCO          187.0
N#C[CH]C(=O)C=CCF        N#C[CH-]C(=O)C=CCF        305.6
[CH2]C(=O)SCc1ccc(C)cc1  [CH2-]C(=O)SCc1ccc(C)cc1  220.6